## Electron affinities of radicals, computed (gas phase, 298.15 K, from a machine-learned potential, ±1.9 kJ/mol)

radical,anion,electron affinity (kJ/mol)
[CH2]C(=O)NCSCS,[CH2-]C(=O)NCSCS,212.2
CC(=O)[N]CSCS,CC(=O)[N-]CSCS,316.0
CC(=O)NCSC[S],CC(=O)NCSC[S-],274.9
C=C(C)C(C)([O])C#N,C=C(C)C(C)([O-])C#N,285.8